# Bond strengths (calculated, isolated molecules, 298.15 K, from a machine-learned potential, ±0.5 kcal/mol)

## NCC1CC(=O)N(O)C1

bond,radicals formed,bond dissociation enthalpy (kcal/mol)
N-H,[NH]CC1CC(=O)N(O)C1 + [H],99.6
C-H,NC[C]1CC(=O)N(O)C1 + [H],97.7
C-H,NCC1[CH]C(=O)N(O)C1 + [H],94.5
C-H,NCC1[CH]N(O)C(=O)C1 + [H],93.0
C-H,N[CH]C1CC(=O)N(O)C1 + [H],92.1
C-N,[NH2] + [CH2]C1CC(=O)N(O)C1,86.3
C-C,[CH2]N + O=C1C[CH]CN1O,81.8
O-H,NCC1CC(=O)N([O])C1 + [H],79.6
N-O,NCC1C[N]C(=O)C1 + [OH],69.7

## NCC1CC(=O)N(S)C1

bond,radicals formed,bond dissociation enthalpy (kcal/mol)
N-H,[NH]CC1CC(=O)N(S)C1 + [H],99.3
C-H,NC[C]1CC(=O)N(S)C1 + [H],97.1
C-H,NCC1[CH]C(=O)N(S)C1 + [H],94.3
C-H,NCC1[CH]N(S)C(=O)C1 + [H],93.0
C-H,N[CH]C1CC(=O)N(S)C1 + [H],90.9
C-N,[NH2] + [CH2]C1CC(=O)N(S)C1,85.0
C-C,[CH2]N + O=C1C[CH]CN1S,80.1
S-H,NCC1CC(=O)N([S])C1 + [H],73.3
N-S,NCC1C[N]C(=O)C1 + [SH],69.8

## NCC1CNC(=O)C1

bond,radicals formed,bond dissociation enthalpy (kcal/mol)
N-H,NCC1C[N]C(=O)C1 + [H],108.1
N-H,[NH]CC1CNC(=O)C1 + [H],99.5
C-H,NC[C]1CNC(=O)C1 + [H],96.9
C-H,NCC1[CH]C(=O)NC1 + [H],95.9
C-H,NCC1[CH]NC(=O)C1 + [H],93.5
C-H,N[CH]C1CNC(=O)C1 + [H],92.6
C-N,[NH2] + [CH2]C1CNC(=O)C1,86.4
C-C,[CH2]N + O=C1C[CH]CN1,81.1

## NCN1CCCC1=O

bond,radicals formed,bond dissociation enthalpy (kcal/mol)
N-H,[NH]CN1CCCC1=O + [H],101.2
C-H,NCN1C[CH]CC1=O + [H],98.2
C-H,NCN1CC[CH]C1=O + [H],95.0
C-H,NCN1[CH]CCC1=O + [H],92.2
C-N,[CH2]N + O=C1CCC[N]1,90.5
C-H,N[CH]N1CCCC1=O + [H],90.2
C-N,[NH2] + [CH2]N1CCCC1=O,81.3